Bonds broken and formed (calculated, isolated molecules, 298.15 K, bond dissociation enthalpies in kJ/mol, ±2 kJ/mol):

FN1CCCC1 + OO -> OC1CCN(F)C1 + O
Broken: C-H in FN1CCCC1 409.8, O-O in OO 209.5
Formed: C-O in OC1CCN(F)C1 389.1, H-O in O 496.4
ΔH = 619.3 - 885.5 = -266.2 kJ/mol

N#CC1CCN(F)C1 + OO -> N#CO + OC1CCN(F)C1
Broken: C-C in N#CC1CCN(F)C1 492.0, O-O in OO 209.5
Formed: C-O in N#CO 491.9, C-O in OC1CCN(F)C1 389.1
ΔH = 701.5 - 881.0 = -179.5 kJ/mol

N#CN1CCC(Cl)C1 + S -> N#CN1CCC(S)C1 + Cl
Broken: C-Cl in N#CN1CCC(Cl)C1 345.2, S-H in S 380.5
Formed: C-S in N#CN1CCC(S)C1 301.8, Cl-H in Cl 431.1
ΔH = 725.7 - 732.9 = -7.2 kJ/mol

N#CN1CCCC1 + [H][H] -> C1CCNC1 + C#N
Broken: N-C in N#CN1CCCC1 453.0, H-H in [H][H] 435.4
Formed: N-H in C1CCNC1 382.3, C-H in C#N 528.3
ΔH = 888.4 - 910.6 = -22.2 kJ/mol

NC(=O)C1CCN(S)C1 + OO -> OC1CCN(S)C1 + NC(=O)O
Broken: C-C in NC(=O)C1CCN(S)C1 360.1, O-O in OO 209.5
Formed: C-O in OC1CCN(S)C1 394.9, C-O in NC(=O)O 457.1
ΔH = 569.6 - 852.0 = -282.4 kJ/mol

NC(=O)N1CCC(N)C1 + Br -> NBr + NC(=O)N1CCCC1
Broken: N-C in NC(=O)N1CCC(N)C1 360.5, Br-H in Br 364.7
Formed: N-Br in NBr 217.8, C-H in NC(=O)N1CCCC1 413.4
ΔH = 725.2 - 631.2 = 94.0 kJ/mol